Geometry of Cc1sncc1[C@H](CO)CC[C@H]1CS[C@H]2OC[C@H]3CCC[C@]132, C17H25NO2S2 (computed, gas phase, Å, at the energy minimum):

Rotational constants (GHz): 0.403, 0.158, 0.139

47
Cc1sncc1[C@H](CO)CC[C@H]1CS[C@H]2OC[C@H]3CCC[C@]132
O 1.18 3.19 1.79
H 0.92 2.55 -0.12
H -1.23 -2.63 0.10
C -1.60 -2.36 -2.79
C -0.92 1.39 2.61
C 0.95 0.30 -3.51
C 0.28 -1.70 -1.12
H 1.07 0.68 -4.53
C -0.95 0.84 0.11
H -0.51 0.49 4.57
C 1.27 0.76 1.74
H -0.03 -1.72 0.99
H -2.39 2.02 -1.06
C 2.09 2.08 1.95
H 1.76 0.13 0.99
H 0.53 1.85 4.15
S -1.27 -0.95 -4.72
C -1.99 1.98 -0.05
H -2.06 -3.12 -2.16
O 2.08 -2.96 -2.19
H -2.81 1.83 0.65
H 2.88 2.16 1.19
C 1.03 0.05 3.07
H 1.89 -0.15 -3.20
H -2.23 -0.61 1.06
H 0.50 -3.85 -1.17
C -0.47 -1.58 -2.42
H 1.94 -0.10 3.64
C 0.33 2.69 0.80
C -0.65 -1.70 0.10
H 0.96 -0.85 -1.05
C -0.10 1.32 1.29
C 0.02 0.97 3.75
H 1.72 -3.01 -0.21
H -1.76 0.69 2.55
H 1.59 -2.97 -3.01
S -1.17 3.58 0.35
C -1.62 -0.52 0.16
H -2.31 -0.59 -0.69
H 0.58 -0.93 2.90
N -2.13 -2.14 -3.98
H -1.34 2.38 2.76
H -0.31 0.87 -0.78
H 2.53 2.15 2.94
C 1.14 -2.96 -1.13
C -0.16 -0.71 -3.45
H 0.74 1.15 -2.86